Computed bonds broken and formed (gas phase, 298.15 K, bond dissociation enthalpies in kJ/mol, machine-learned potential, ±2 kJ/mol)

CSc1cocc1OC(C)=O + S -> CC(=O)S + CSc1cocc1O; broken C-O in CSc1cocc1OC(C)=O 300.0, S-H in S 380.5; formed C-S in CC(=O)S 310.1, O-H in CSc1cocc1O 335.3; ΔH 680.5 - 645.4 = 35.1 kJ/mol

O=c1ccn(C2CO2)cc1 + ClCl -> O=c1ccn(C2(Cl)CO2)cc1 + Cl; broken C-H in O=c1ccn(C2CO2)cc1 420.3, Cl-Cl in ClCl 242.0; formed C-Cl in O=c1ccn(C2(Cl)CO2)cc1 353.1, H-Cl in Cl 431.1; ΔH 662.3 - 784.2 = -121.9 kJ/mol

COCC=CCCN + N -> NN + CCC=CCOC; broken N-C in COCC=CCCN 361.1, N-H in N 448.6; formed N-N in NN 273.5, C-H in CCC=CCOC 425.3; ΔH 809.7 - 698.8 = 110.9 kJ/mol